Computed effects of one substituent (isolated molecules, 298.15 K, machine-learned potential, ±2 kJ/mol)

Bond dissociation enthalpy:

substituent,molecule,product,bond dissociation enthalpy (kJ/mol)
peroxycarboxy,O=C(OO)C1CCCO1,O=C(OO)C1[CH]CCO1 + [H],412
aminomethyl,NCC1CCCO1,NCC1[CH]CCO1 + [H],412
ethyl,CCC1CCCO1,CCC1[CH]CCO1 + [H],411
hydroperoxy,OOC1CCCO1,OOC1[CH]CCO1 + [H],416
carbamoyl,NC(=O)C1CCCO1,NC(=O)C1[CH]CCO1 + [H],414

Hydration of the carbonyl group with O:

substituent,molecule,product,reaction enthalpy (kJ/mol)
carbamoyl,CC(=O)OCC(=O)C(O)C(N)=O,CC(=O)OCC(O)(O)C(O)C(N)=O,-34
hydroxy,CC(=O)OCC(=O)C(O)O,CC(=O)OCC(O)(O)C(O)O,-45
methoxycarbonyl,COC(=O)C(O)C(=O)COC(C)=O,COC(=O)C(O)C(O)(O)COC(C)=O,-39
H,CC(=O)OCC(=O)CO,CC(=O)OCC(O)(O)CO,-38
ethyl,CCC(O)C(=O)COC(C)=O,CCC(O)C(O)(O)COC(C)=O,-34

Oxidation of the C(=O)-H group with hydrogen peroxide with OO:

substituent,molecule,product,reaction enthalpy (kJ/mol)
H,COCC(C)C=O,COCC(C)C(=O)O + O,-370
phenyl,COCC(C=O)Cc1ccccc1,COCC(Cc1ccccc1)C(=O)O + O,-369
methoxymethyl,COCCC(C=O)COC,COCCC(COC)C(=O)O + O,-369
carboxy,COCC(C=O)CC(=O)O,COCC(CC(=O)O)C(=O)O + O,-368
4-fluorophenyl,COCC(C=O)Cc1ccc(F)cc1,COCC(Cc1ccc(F)cc1)C(=O)O + O,-367